# Geometry, computed (isolated molecules, Å, at the energy minimum)

## NS(=O)(=O)[C@@H]1CNC[C@@H](C(=O)N[C@H]2C[C@@H]3CCC[C@@H]32)C1, C13H23N3O3S

43
NS(=O)(=O)[C@@H]1CNC[C@@H](C(=O)N[C@H]2C[C@@H]3CCC[C@@H]32)C1 C13H23N3O3S
H -1.623 -5.224 0.059
C 0.203 -2.629 -1.004
H -0.604 3.554 -1.155
H 1.102 1.910 -1.731
O -0.538 -3.566 2.442
N -2.668 -4.820 2.542
H 0.672 5.738 -0.774
S -1.942 -3.377 2.216
N 0.669 0.661 -0.156
C -1.478 -4.229 -0.360
H 1.281 -2.492 -1.085
C 2.370 4.532 -1.490
O -0.716 0.111 -1.852
C -1.912 -1.762 0.016
C 0.981 3.913 0.394
C -0.183 -0.180 -0.791
H 0.784 4.141 1.439
C -0.409 -1.524 -0.129
H -0.888 2.708 0.377
H 3.895 3.783 -0.158
H -0.218 -2.540 -2.008
H -2.363 -1.616 -0.968
H 2.406 2.236 0.969
H -3.506 -4.689 3.090
H 2.096 5.753 0.265
N -0.058 -3.972 -0.508
H -3.317 -3.355 0.383
C -2.242 -3.184 0.469
H -2.363 -1.037 0.693
C 1.486 5.124 -0.388
H -2.017 -5.453 2.983
H 3.051 5.259 -1.928
C -0.121 3.079 -0.302
H 3.529 2.657 -1.468
C 2.011 2.769 0.105
H 0.998 0.417 0.761
C 3.092 3.382 -0.780
H 0.389 -4.087 0.393
H 1.748 4.139 -2.298
C 0.919 1.990 -0.661
H -1.928 -4.227 -1.356
H 0.071 -1.548 0.853
O -2.658 -2.346 2.901

Rotational constants (GHz): 0.775, 0.124, 0.117

## CC[C@@H]1C[C@@H](OC(F)(F)F)C[C@@H]2CCCC[C@H]12, C13H21F3O

38
CC[C@@H]1C[C@@H](OC(F)(F)F)C[C@@H]2CCCC[C@H]12 C13H21F3O
C 2.244 -1.292 0.874
C 0.302 2.030 0.436
H -1.588 1.181 0.907
H 0.165 2.859 1.129
C 1.341 -0.273 0.182
H -2.076 -2.452 -1.206
H -2.992 0.442 -1.234
H 1.836 0.031 -0.747
C -2.304 -1.565 0.735
C -1.037 1.461 0.005
F 1.721 4.444 0.149
F 1.642 4.177 -1.989
F -0.175 4.435 -0.854
H 1.633 -3.118 -0.139
H -0.385 -2.471 1.136
H -3.677 -1.805 -0.921
H -2.172 -0.438 -2.502
H 0.780 0.708 2.025
C -2.213 -0.301 -1.421
H -2.808 -0.694 1.162
H -2.706 -2.437 1.250
H 2.183 1.413 1.241
C -2.616 -1.617 -0.753
H 2.938 -2.248 -0.939
H -1.616 2.236 -0.498
C 1.040 3.864 -0.853
H 1.794 -1.588 1.826
H 3.260 -3.174 0.526
C 1.201 0.976 1.053
H -0.597 -0.915 1.891
C -0.787 -1.470 0.970
C -0.034 -0.835 -0.213
H 3.186 -0.798 1.124
H -0.284 0.594 -1.773
H 0.137 -1.622 -0.954
O 0.993 2.541 -0.746
C -0.863 0.250 -0.911
C 2.533 -2.529 0.034

Rotational constants (GHz): 0.696, 0.293, 0.236

## O=C(N[C@@H]1CC[C@@H]2CSCC[C@@H]2N1)c1nnnc2ccccc12, C16H19N5OS

42
O=C(N[C@@H]1CC[C@@H]2CSCC[C@@H]2N1)c1nnnc2ccccc12 C16H19N5OS
H 5.189 3.535 4.337
H -2.429 -3.757 -1.614
H -1.256 -1.304 1.029
S -3.361 -0.246 -4.108
H -2.899 -3.027 -0.089
H -3.485 1.990 -3.389
N 0.609 -0.909 0.264
C 0.973 0.092 1.080
C 2.447 2.005 3.041
N -1.406 -0.165 -0.747
C 2.468 0.339 1.125
C -0.782 -1.222 0.040
O 0.184 0.758 1.738
H -1.287 0.703 -0.234
H -4.106 -1.879 -1.813
C -0.899 -2.544 -0.693
H -1.442 -1.320 -3.185
H -2.671 -2.465 -3.734
H -1.913 1.293 -2.984
N 3.163 -0.339 0.240
C -3.481 0.827 -1.568
N 4.515 -0.208 0.157
H 2.735 3.405 4.611
H -3.277 1.694 -0.931
C -2.840 -0.402 -0.934
H -3.332 -0.569 0.039
N 5.150 0.582 0.946
H -0.306 -2.483 -1.609
C 4.479 1.309 1.891
H 6.318 2.176 2.577
C -2.509 -1.539 -3.180
C 5.249 2.147 2.725
C 3.213 2.813 3.844
C 4.616 2.888 3.688
H -4.563 0.686 -1.589
H 1.377 1.946 3.151
C -3.032 -1.681 -1.755
C -2.987 1.113 -2.978
C -2.358 -2.844 -1.021
H 1.329 -1.294 -0.330
C 3.082 1.232 2.039
H -0.474 -3.337 -0.076

Rotational constants (GHz): 0.594, 0.099, 0.096